# Computed enthalpies of homolysis (isolated molecules, 298.15 K, machine-learned potential, ±2 kJ/mol)

## C#CC(C)CC#N

bond,radicals formed,enthalpy of homolysis (kJ/mol)
C-C,[C]#C + C[CH]CC#N,518.7
C-C,C#C[CH]CC#N + [CH3] (methyl radical),335.9
C-C,C#C[CH]C + [CH2]C#N,296.9
C-C,C#CC([CH2])C + [C]#N,509.4
C-H,[C]#CC(C)CC#N + [H] (hydrogen atom),558.9
C-H,C#C[C](C)CC#N + [H] (hydrogen atom),368.5
C-H,C#CC([CH2])CC#N + [H] (hydrogen atom),431.5
C-H,C#CC(C)[CH]C#N + [H] (hydrogen atom),395.4

## CSc1nc(CN)co1

bond,radicals formed,enthalpy of homolysis (kJ/mol)
C-S,[CH3] (methyl radical) + NCc1coc([S])n1,283.8
C-S,C[S] + NCc1co[c]n1,392.5
C-C,CSc1n[c]co1 + [CH2]N,434.2
C-N,[CH2]c1coc(SC)n1 + [NH2] (amino radical),310.7
C-H,[CH2]Sc1nc(CN)co1 + [H] (hydrogen atom),401.7
C-H,CSc1nc([CH]N)co1 + [H] (hydrogen atom),339.9
N-H,CSc1nc(C[NH])co1 + [H] (hydrogen atom),421.6
C-H,CSc1nc(CN)[c]o1 + [H] (hydrogen atom),509.2

## CC(=O)OCCCC#N

bond,radicals formed,enthalpy of homolysis (kJ/mol)
C-C,[CH3] (methyl radical) + N#CCCCO[C]=O,396.5
C-O,C[C]=O (acetyl radical) + N#CCCC[O],417.9
C-O,CC([O])=O + [CH2]CCC#N,374.0
C-C,[CH2]OC(C)=O + [CH2]CC#N,380.2
C-C,[CH2]COC(C)=O + [CH2]C#N,353.2
C-C,[CH2]CCOC(C)=O + [C]#N,507.9
C-H,[CH2]C(=O)OCCCC#N + [H] (hydrogen atom),413.9
C-H,CC(=O)O[CH]CCC#N + [H] (hydrogen atom),412.5
C-H,CC(=O)OC[CH]CC#N + [H] (hydrogen atom),424.5
C-H,CC(=O)OCC[CH]C#N + [H] (hydrogen atom),389.3